Computed geometry (gas phase, Å, at the energy minimum):

C=C/C=C/[C@@H](C=O)CC, C8H12O:

Rotational constants (GHz): 2.459, 0.801, 0.639

21
C=C/C=C/[C@@H](C=O)CC C8H12O
H 1.4030 -1.1504 1.8655
C 0.3069 0.5246 1.1085
H -0.8207 1.2100 -1.3000
C 1.6231 -0.1684 1.4434
H -1.4462 1.3761 2.1681
H 2.0528 -0.8840 -0.5585
H -2.0950 -1.6125 -1.5763
C -1.0427 0.1925 -0.9927
C -0.5426 -0.2706 0.1604
C 2.5301 -0.3025 0.2295
C -1.8688 -0.5991 -1.8879
H -2.1366 0.8697 -3.3789
H -2.9597 -0.7551 -3.6907
H 2.7739 0.6765 -0.1847
O -0.2360 0.4250 3.4594
C -2.3479 -0.1390 -3.0494
H 0.4997 1.5015 0.6490
H 3.4641 -0.7953 0.4939
C -0.5198 0.8012 2.3494
H 2.1226 0.3928 2.2333
H -0.7600 -1.2930 0.4586

C=C/C=C\[C@@H](C=O)CC, C8H12O:

Rotational constants (GHz): 2.289, 0.912, 0.726

21
C=C/C=C\[C@@H](C=O)CC C8H12O
C 1.7130 0.1462 1.1605
C 0.3585 0.6836 0.7122
C -1.5059 -0.7067 -0.3364
C -0.6973 -0.3861 0.6861
H 1.5965 -0.3292 2.1359
H -0.8116 0.6952 -1.8642
H 0.4485 1.1277 -0.2841
O 0.3970 2.1405 2.6363
H 1.6469 -1.6942 0.0146
C -0.1434 1.7923 1.6162
H 3.2708 -1.1999 0.4914
C 2.3014 -0.8347 0.1573
H -3.0797 -1.2736 -2.4542
C -2.3585 -0.4852 -2.6240
H 2.4396 -0.3601 -0.8151
H -2.3433 -0.0242 -3.6000
C -1.5178 -0.0983 -1.6564
H -2.2199 -1.5088 -0.1843
H 2.3892 0.9875 1.3137
H -1.0826 2.2703 1.2824
H -0.8015 -0.9424 1.6122

C=C/C=C/[C@@H](C=O)CC=C, C9H12O:

Rotational constants (GHz): 1.511, 0.736, 0.521

22
C=C/C=C/[C@@H](C=O)CC=C C9H12O
C 0.8857 0.3344 1.3503
H -1.1015 -1.8091 -0.2520
C -2.9435 -1.3749 -1.1345
H 1.6776 -0.3951 -0.4490
H -0.0323 -0.7912 -2.3502
H 0.9963 2.6847 -1.1606
H -3.4934 -2.0803 -0.5287
C 1.8600 -0.1361 3.5584
H -0.8735 1.3133 -0.3050
O 0.7010 1.7981 -2.9397
C 0.8897 0.1896 0.0187
H -3.5023 -0.8027 -1.8640
H 2.6190 -0.5908 4.1769
H 0.0941 0.9091 1.8212
C 1.8840 -0.2544 2.2259
H 2.6796 -0.8173 1.7513
C -0.1263 0.7884 -0.9101
H 1.0769 0.4204 4.0560
C -0.8073 -0.2579 -1.7944
H -1.4297 0.2460 -2.5338
C -1.6278 -1.2196 -0.9949
C 0.5736 1.8454 -1.7418

C=C/C=C/[C@@H](C=O)c1ccc(N)cc1, C12H13NO:

Rotational constants (GHz): 1.339, 0.321, 0.277

27
C=C/C=C/[C@@H](C=O)c1ccc(N)cc1 C12H13NO
H -0.2049 -0.9618 -1.1258
C -3.0699 -1.7061 1.8481
C 1.9721 2.1816 -1.5957
C 0.4087 -0.0782 -1.2490
C -1.7160 -1.1827 1.9200
C 1.4296 1.8905 -0.3530
H 0.0989 1.3305 1.8290
C -1.2829 -0.1615 1.1679
H 1.6263 2.5524 0.4807
C 1.7424 1.3372 -2.6841
H -1.9662 0.3008 0.4626
H 0.7565 -0.4576 -3.3307
C 0.1011 0.4258 1.2168
H -3.7405 -1.2303 1.1415
O 1.6796 -0.3288 2.8791
H 1.2137 -1.4855 1.2981
N 2.2383 1.6571 -3.9487
C 1.0742 -0.5423 1.8590
H -1.0508 -1.6574 2.6350
C 0.6349 0.7616 -0.1591
H -4.5225 -3.0852 2.5186
H -2.8574 -3.2117 3.3107
H 2.3550 0.8664 -4.5598
H 2.5754 3.0704 -1.7274
C 0.9512 0.2029 -2.4955
H 3.0620 2.2347 -3.9366
C -3.5087 -2.7231 2.5983

C=C/C=C\[C@@H](C=O)c1ccccc1, C12H12O:

Rotational constants (GHz): 0.879, 0.674, 0.456

25
C=C/C=C\[C@@H](C=O)c1ccccc1 C12H12O
H -3.3437 2.5849 1.3997
C 0.3302 -0.7463 -2.6106
H 2.4052 0.7195 0.2916
H -1.5616 -1.7561 1.7703
H -1.9514 3.6748 0.8601
C 1.8248 0.3031 -0.5225
H 2.0687 -2.1694 1.3432
C 0.3362 -0.7982 1.1980
H 3.0631 1.1715 -2.0440
C 0.9783 -2.1398 1.5176
H -0.2556 -1.1568 -3.4210
C -1.1366 -0.7996 1.4974
C 0.7036 -0.4741 -0.2396
C -1.9209 0.2876 1.4618
H 1.7316 0.2361 -3.9090
H -0.4470 1.7658 0.8289
C -0.0390 -1.0016 -1.2959
H 0.8527 -0.0704 1.8346
C 2.1958 0.5599 -1.8389
C -1.4829 1.6297 1.1159
C 1.4480 0.0355 -2.8859
H -2.9710 0.1740 1.7064
H -0.9134 -1.6028 -1.0855
O 0.3868 -3.1160 1.9018
C -2.3021 2.6888 1.1255

C=C/C=C/[C@@H](C=O)c1cccs1, C10H10OS:

Rotational constants (GHz): 0.966, 0.615, 0.447

22
C=C/C=C/[C@@H](C=O)c1cccs1 C10H10OS
H 0.3525 -1.7371 1.4145
C -3.2116 -0.4841 0.0142
H -4.0976 -0.9824 -0.3467
S -1.5717 1.3373 0.7333
C 0.3405 -0.6436 1.3021
C 2.3259 0.8686 -3.0028
C 1.3344 0.1307 -0.8792
C 2.4576 0.5040 -1.7220
H -1.8867 -2.2250 0.3782
C -2.0191 -1.1534 0.4043
C 0.5313 -0.1271 2.7231
H 2.4542 -0.2505 0.8536
H 3.4412 0.4824 -1.2667
H 1.3529 0.8987 -3.4750
H -0.3094 -0.3534 3.4029
O 1.5039 0.4683 3.1088
H 3.1811 1.1441 -3.6013
C 1.4698 -0.2331 0.4012
C -1.0348 -0.2980 0.8164
H 0.3488 0.1646 -1.3317
H -3.8530 1.6184 -0.0733
C -3.1103 0.8705 0.1464